Effects of one substituent, computed (gas phase, 298.15 K, from a machine-learned potential, ±0.4 kcal/mol)

Bond dissociation enthalpy

substituent	molecule	product	bond dissociation enthalpy (kcal/mol)
difluoromethyl	FC(F)C1CO1 (difluoromethyloxirane)	FC(F)[C]1CO1 + [H]	105.0
benzyl	c1ccc(CC2CO2)cc1 (benzyloxirane)	c1ccc(C[C]2CO2)cc1 + [H]	103.3
vinyl	C=CC1CO1 (vinyloxirane)	C=C[C]1CO1 + [H]	93.5
propynyl	CC#CC1CO1 (propynyloxirane)	CC#C[C]1CO1 + [H]	97.2
2-hydroxyethyl	OCCC1CO1 ((2-hydroxyethyl)oxirane)	OCC[C]1CO1 + [H]	102.4
allyl	C=CCC1CO1 (allyloxirane)	C=CC[C]1CO1 + [H]	102.5
acetoxy	CC(=O)OC1CO1 (acetoxyoxirane)	CC(=O)O[C]1CO1 + [H]	105.7
formyl	O=CC1CO1 (formyloxirane)	O=C[C]1CO1 + [H]	97.2

substituent	molecule	product	bond dissociation enthalpy (kcal/mol)
chloro	CC(C)(C)CCCCCCl	CC(C)(C)[CH]CCCCCl + [H]	99.7
acetoxy	CC(=O)OCCCCCC(C)(C)C	CC(=O)OCCCC[CH]C(C)(C)C + [H]	99.4
ethyl	CCCCCCCC(C)(C)C	CCCCCC[CH]C(C)(C)C + [H]	98.8
methyl	CCCCCCC(C)(C)C	CCCCC[CH]C(C)(C)C + [H]	99.4
acetyl	CC(=O)CCCCCC(C)(C)C	CC(=O)CCCC[CH]C(C)(C)C + [H]	99.4
formyl	CC(C)(C)CCCCCC=O	CC(C)(C)[CH]CCCCC=O + [H]	99.4
ethynyl	C#CCCCCCC(C)(C)C	C#CCCCC[CH]C(C)(C)C + [H]	99.3
methoxycarbonyl	COC(=O)CCCCCC(C)(C)C	COC(=O)CCCC[CH]C(C)(C)C + [H]	99.4

Proton affinity

substituent	molecule	product	proton affinity (kcal/mol)
chloromethyl	OCC(O)CCl	OCC([OH2+])CCl	191.6
H	OCCO (ethylene glycol)	OCC[OH2+]	191.3
fluoromethyl	OCC(O)CF	OCC([OH2+])CF	190.2
allyl	C=CCC(O)CO	C=CCC([OH2+])CO	198.8
phenyl	OCC(O)c1ccccc1	OCC([OH2+])c1ccccc1	197.9
formyl	O=CC(O)CO	O=CC([OH2+])CO	189.3
acetyl	CC(=O)C(O)CO	CC(=O)C([OH2+])CO	195.0
dimethylphosphino	CP(C)C(O)CO	CP(C)C([OH2+])CO	197.4